**Conformers (computed, gas phase, atoms numbered as in the SMILES, hydrogens last, ±0.004 eV)**

**CCCSC(C)=O**

conformer	shape	ΔE (eV)
1	C1-C2-C3-S4 -179°; C2-C3-S4-C5 81°; C3-S4-C5-C6 -176°	0.000
2	C1-C2-C3-S4 -66°; C2-C3-S4-C5 -82°; C3-S4-C5-C6 180°	0.018
3	C1-C2-C3-S4 -66°; C2-C3-S4-C5 99°; C3-S4-C5-C6 -179°	0.024
4	C1-C2-C3-S4 -180°; C2-C3-S4-C5 -180°; C3-S4-C5-C6 179°	0.055

17
CCCSC(C)=O conformer 1, 0.000 eV
C 1.2691 0.0742 2.5227
C 1.0669 0.3366 1.0370
C -0.3453 0.8220 0.7516
S -0.6479 1.1312 -0.9995
C -0.9511 -0.5296 -1.5382
C -1.1632 -0.6486 -3.0245
O -0.9708 -1.4745 -0.7872
H 1.0975 0.9781 3.1078
H 0.5790 -0.6905 2.8782
H 2.2822 -0.2681 2.7254
H 1.7810 1.0814 0.6827
H 1.2428 -0.5767 0.4689
H -0.5483 1.7668 1.2558
H -1.0816 0.0879 1.0766
H -0.2646 -1.0823 -3.4613
H -1.3511 0.3168 -3.4874
H -1.9944 -1.3247 -3.2085

17
CCCSC(C)=O conformer 2, 0.018 eV
C -2.0404 1.0641 -1.0406
C -1.5903 -0.3095 -0.5681
C -1.0205 -0.2997 0.8429
S 0.5191 0.6360 0.9983
C 1.6642 -0.6039 0.4404
C 3.0946 -0.1317 0.4460
O 1.3218 -1.7102 0.1019
H -2.8116 1.4683 -0.3834
H -1.2070 1.7658 -1.0507
H -2.4507 1.0160 -2.0478
H -2.4376 -0.9989 -0.5770
H -0.8431 -0.7233 -1.2454
H -0.8043 -1.3084 1.1881
H -1.7124 0.1709 1.5419
H 3.3872 0.1436 1.4580
H 3.1982 0.7505 -0.1833
H 3.7328 -0.9295 0.0788

17
CCCSC(C)=O conformer 3, 0.024 eV
C 1.6441 1.1692 -0.2176
C 1.7050 -0.0588 -1.1123
C 0.3479 -0.7088 -1.3477
S -0.3796 -1.4245 0.1443
C -1.5084 -0.1332 0.6166
C -2.2618 -0.4560 1.8806
O -1.6552 0.8857 -0.0113
H 1.2625 0.9118 0.7701
H 2.6355 1.6008 -0.0906
H 0.9872 1.9284 -0.6393
H 2.3883 -0.7961 -0.6867
H 2.1097 0.2167 -2.0890
H -0.3782 0.0137 -1.7198
H 0.4249 -1.5289 -2.0590
H -2.8222 -1.3805 1.7522
H -2.9386 0.3616 2.1085
H -1.5610 -0.6009 2.7011

17
CCCSC(C)=O conformer 4, 0.055 eV
C 2.0003 2.0295 1.1467
C 1.2002 0.7456 1.3181
C 0.3616 0.4575 0.0831
S -0.5843 -1.0625 0.3251
C -1.4276 -1.1238 -1.2350
C -2.3266 -2.3230 -1.3845
O -1.2817 -0.2808 -2.0859
H 2.6694 1.9599 0.2891
H 1.3389 2.8803 0.9853
H 2.6041 2.2358 2.0287
H 1.8740 -0.0925 1.5032
H 0.5501 0.8260 2.1911
H 0.9868 0.3301 -0.7988
H -0.3401 1.2648 -0.1187
H -3.0779 -2.3263 -0.5966
H -1.7407 -3.2360 -1.2932
H -2.8063 -2.2846 -2.3577

**O=C(O)c1ccnc(Cc2ccccc2)n1**

conformer	shape	ΔE (eV)
1	O1-C2-O3-H17 -180°; O1-C2-C4-C5 0°; N7-C8-C9-C10 93°; C8-C9-C10-C11 -77°; hydrogen bond O3-H···N16 1.99 Å	0.000
2	O1-C2-O3-H17 180°; O1-C2-C4-C5 0°; N7-C8-C9-C10 -87°; C8-C9-C10-C11 82°; hydrogen bond O3-H···N16 1.99 Å	0.000